Tautomers (calculated, gas phase, 298.15 K, ±1.5 kJ/mol)

tautomer A: tautomer B | ΔH (A to B) (kJ/mol) | ΔG (A to B) (kJ/mol)
O=C1CC(F)CCN1F: OC1=CC(F)CCN1F | 59.0 | 58.4
CNC(=O)C(N)N: CNC(O)C(=N)N | 57.9 | 61.2
CNC(=O)C(N)N: CN=C(O)C(N)N | 53.8 | 55.6
CNC(=O)C(N)N: CNC(O)=C(N)N | 107.6 | 109.1
CC(C)(N)CC(=O)O: CC(C)(N)C=C(O)O | 86.6 | 85.9
CNC(=O)C(N)[SiH3]: CNC(O)C(=N)[SiH3] | 93.1 | 99.5
CNC(=O)C(N)[SiH3]: CN=C(O)C(N)[SiH3] | 55.3 | 57.8
CNC(=O)C(N)[SiH3]: CNC(O)=C(N)[SiH3] | 75.2 | 78.8
ON=CC1NCCN1: O=NCC1NCCN1 | 62.5 | 61.9
N#CCC(=O)CC(N)=O: N#CCC(=O)CC(=N)O | 56.0 | 57.0
N#CCC(=O)CC(N)=O: N#CCC(O)=CC(=N)O | 47.4 | 52.7
N#CCC(=O)CC(N)=O: N#CCC(O)=CC(N)=O | -13.3 | -10.2
N#CCC(=O)CC(N)=O: N#CCC(=O)C=C(N)O | 2.4 | 5.4
CP(C)C=C[N+](=O)[O-]: CP(C)C=C=[N+]([O-])O | 147.3 | 145.9
C=CCNC=CCF: C=CCN=CCCF | -12.3 | -12.2
O=C1OCC1Cl: OC1=C(Cl)CO1 | 132.6 | 130.1
CCCC(CN)CC=O: CCCC(C=CO)CN | 15.8 | 24.3
CC(CC=O)CCC=O: CC(C=CO)CCC=O | 39.3 | 36.0
CC(CC=O)CCC=O: CC(CC=O)CC=CO | 22.7 | 26.7
CC(CC=O)CCC=O: CC(C=CO)CC=CO | 70.2 | 71.0
CC(=O)OCCC#N: C=C(O)OCCC#N | 110.5 | 111.0